# Calculated heats of reaction (gas phase, 298.15 K, from a machine-learned potential, ±0.6 kcal/mol)

reaction: heat of reaction (kcal/mol) | ΔG (kcal/mol)
C=CSC(C=C)C(C)C + hydrogen, [H][H] ⇌ C=CC(SCC)C(C)C: -29.4 | -21.1
C=CSC(C=C)C(C)C + 1,3-butadiene, C=CC=C ⇌ C=CSC(C(C)C)C1CC=CCC1: -37.5 | -22.4
C=CSC(C=C)C(F)F + hydrogen bromide, Br ⇌ C=CC(SC(C)Br)C(F)F: -18.2 | -6.8
C=CSC(C=C)C(F)F + hydrogen bromide, Br ⇌ C=CC(SCCBr)C(F)F: -16.5 | -5.4
C=CSC(C=C)C1CCC1 + bromine, BrBr ⇌ C=CSC(C(Br)CBr)C1CCC1: -28.5 | -16.2
C=CSC(C=C)C1CCC1 + hydrogen, [H][H] ⇌ C=CSC(CC)C1CCC1: -29.3 | -20.4